**Conformers (computed, isolated molecules, atoms numbered as in the SMILES, hydrogens last, ±0.4 kJ/mol)**

C=Cc1cccc(OP(=O)(O)O)c1

{"conformer": "1", "shape": "C1-C2-C3-C4 176°; C6-C7-O8-P9 -132°; C7-O8-P9-O10 -62°; O8-P9-O11-H20 113°; O8-P9-O12-H21 -146°", "energy_above_the_lowest_kj_per_mol": 0.0}
{"conformer": "2", "shape": "C1-C2-C3-C4 180°; C6-C7-O8-P9 -54°; C7-O8-P9-O10 61°; O8-P9-O11-H20 -108°; O8-P9-O12-H21 148°", "energy_above_the_lowest_kj_per_mol": 1.1}
{"conformer": "3", "shape": "C1-C2-C3-C4 -175°; C6-C7-O8-P9 -58°; C7-O8-P9-O10 62°; O8-P9-O11-H20 -116°; O8-P9-O12-H21 146°", "energy_above_the_lowest_kj_per_mol": 1.1}
{"conformer": "4", "shape": "C1-C2-C3-C4 4°; C6-C7-O8-P9 127°; C7-O8-P9-O10 61°; O8-P9-O11-H20 -107°; O8-P9-O12-H21 149°", "energy_above_the_lowest_kj_per_mol": 1.3}
{"conformer": "5", "shape": "C1-C2-C3-C4 4°; C6-C7-O8-P9 -53°; C7-O8-P9-O10 62°; O8-P9-O11-H20 -111°; O8-P9-O12-H21 148°", "energy_above_the_lowest_kj_per_mol": 1.6}

CCC1CCN(C(C)(C)C)CC1

{"conformer": "1", "shape": "C1-C2-C3-C4 -175°; C5-N6-C7-C8 63°; C2 on C3 equatorial; C7 on N6 equatorial", "energy_above_the_lowest_kj_per_mol": 0.0}
{"conformer": "2", "shape": "C1-C2-C3-C4 -62°; C5-N6-C7-C8 59°; C2 on C3 equatorial; C7 on N6 equatorial", "energy_above_the_lowest_kj_per_mol": 4.0}
{"conformer": "3", "shape": "C1-C2-C3-C4 -61°; C5-N6-C7-C8 -54°", "energy_above_the_lowest_kj_per_mol": 21.5}
{"conformer": "4", "shape": "C1-C2-C3-C4 179°; C5-N6-C7-C8 67°", "energy_above_the_lowest_kj_per_mol": 25.4}
{"conformer": "5", "shape": "C1-C2-C3-C4 70°; C5-N6-C7-C8 67°", "energy_above_the_lowest_kj_per_mol": 25.8}

CN[C@@H]1CCC[C@@H](NC(=O)c2snc3cc([N+](=O)[O-])ccc23)O1

{"conformer": "1", "shape": "C1-N2-C3-C4 -176°; C6-C7-N8-C9 -161°; C7-N8-C9-O10 4°; N8-C9-C11-S12 -24°; C15-C16-N17-O18 179°; N2 on C3 equatorial; N8 on C7 axial", "energy_above_the_lowest_kj_per_mol": 0.0}
{"conformer": "2", "shape": "C1-N2-C3-C4 -177°; C6-C7-N8-C9 -73°; C7-N8-C9-O10 8°; N8-C9-C11-S12 -18°; C15-C16-N17-O18 -177°; N2 on C3 equatorial; N8 on C7 axial", "energy_above_the_lowest_kj_per_mol": 0.8}
{"conformer": "3", "shape": "C1-N2-C3-C4 -169°; C6-C7-N8-C9 -88°; C7-N8-C9-O10 2°; N8-C9-C11-S12 18°; C15-C16-N17-O18 179°; N2 on C3 axial; N8 on C7 equatorial", "energy_above_the_lowest_kj_per_mol": 2.1}
{"conformer": "4", "shape": "C1-N2-C3-C4 180°; C6-C7-N8-C9 -159°; C7-N8-C9-O10 10°; N8-C9-C11-S12 -19°; C15-C16-N17-O18 1°", "energy_above_the_lowest_kj_per_mol": 7.6}
{"conformer": "5", "shape": "C1-N2-C3-C4 62°; C6-C7-N8-C9 -74°; C7-N8-C9-O10 11°; N8-C9-C11-S12 19°; C15-C16-N17-O18 -179°; N2 on C3 equatorial; N8 on C7 axial", "energy_above_the_lowest_kj_per_mol": 9.5}

CN[C@@H]1CCC[C@H](NC(=O)c2snc3cc([N+](=O)[O-])ccc23)O1

{"conformer": "1", "shape": "C1-N2-C3-C4 -166°; C6-C7-N8-C9 85°; C7-N8-C9-O10 -1°; N8-C9-C11-S12 -16°; C15-C16-N17-O18 -179°; N2 on C3 axial; N8 on C7 axial; hydrogen bond N8-H···N2 2.02 Å", "energy_above_the_lowest_kj_per_mol": 0.0}
{"conformer": "2", "shape": "C1-N2-C3-C4 -178°; C6-C7-N8-C9 121°; C7-N8-C9-O10 -11°; N8-C9-C11-S12 145°; C15-C16-N17-O18 -180°; N2 on C3 equatorial; N8 on C7 equatorial", "energy_above_the_lowest_kj_per_mol": 5.1}
{"conformer": "3", "shape": "C1-N2-C3-C4 63°; C6-C7-N8-C9 155°; C7-N8-C9-O10 -10°; N8-C9-C11-S12 22°; C15-C16-N17-O18 1°; N2 on C3 equatorial; N8 on C7 equatorial", "energy_above_the_lowest_kj_per_mol": 6.0}
{"conformer": "4", "shape": "C1-N2-C3-C4 62°; C6-C7-N8-C9 120°; C7-N8-C9-O10 -12°; N8-C9-C11-S12 146°; C15-C16-N17-O18 179°; N2 on C3 equatorial; N8 on C7 equatorial", "energy_above_the_lowest_kj_per_mol": 11.0}
{"conformer": "5", "shape": "C1-N2-C3-C4 -164°; C6-C7-N8-C9 81°; C7-N8-C9-O10 -3°; N8-C9-C11-S12 0°; C15-C16-N17-O18 1°; N2 on C3 equatorial; N8 on C7 equatorial", "energy_above_the_lowest_kj_per_mol": 14.7}